**Bonds broken and formed, computed (isolated molecules, 298.15 K, bond dissociation enthalpies in kJ/mol, from a machine-learned potential, ±2 kJ/mol)**

CC(=O)OCOC(=O)CCN + S → CC(=O)S + NCCC(=O)OCO
Broken: C-O in CC(=O)OCOC(=O)CCN 401, S-H in S 380
Formed: C-S in CC(=O)S 310, O-H in NCCC(=O)OCO 449
ΔH = 781 - 759 = 22 kJ/mol

CC(=O)OCOC(=O)CCO + O → OCCO + CC(=O)OCOC=O
Broken: C-C in CC(=O)OCOC(=O)CCO 402, O-H in O 496
Formed: C-O in OCCO 400, C-H in CC(=O)OCOC=O 414
ΔH = 898 - 814 = 84 kJ/mol

CC(=O)OCOC(=O)CCl + OO → O=C(CO)OCOC(=O)CCl + O
Broken: C-H in CC(=O)OCOC(=O)CCl 412, O-O in OO 210
Formed: C-O in O=C(CO)OCOC(=O)CCl 377, H-O in O 496
ΔH = 622 - 873 = -251 kJ/mol

CC(=O)OCOC(=O)CO + CCl → COC(=O)CO + CC(=O)OCCl
Broken: O-C in CC(=O)OCOC(=O)CO 389, C-Cl in CCl 350
Formed: O-C in COC(=O)CO 380, C-Cl in CC(=O)OCCl 338
ΔH = 739 - 718 = 21 kJ/mol

CC(=O)OCOC(=O)CON=O + ClCl → CC(=O)OC(Cl)OC(=O)CON=O + Cl
Broken: C-H in CC(=O)OCOC(=O)CON=O 424, Cl-Cl in ClCl 242
Formed: C-Cl in CC(=O)OC(Cl)OC(=O)CON=O 349, H-Cl in Cl 431
ΔH = 666 - 780 = -114 kJ/mol

CC(=O)OCOC(=O)CS + C → CSCC(=O)OCOC(C)=O + [H][H]
Broken: S-H in CC(=O)OCOC(=O)CS 366, C-H in C 438
Formed: S-C in CSCC(=O)OCOC(C)=O 316, H-H in [H][H] 435
ΔH = 804 - 751 = 53 kJ/mol